Reaction thermochemistry (calculated, gas phase, 298.15 K, ±3 kJ/mol)

{"reaction": "CC(=O)NCC(=O)C=CCC1CC1 + [H][H] ⇌ CC(=O)NCC(O)C=CCC1CC1", "type": "hydrogenation of the C=O bond", "delta_h_kj_per_mol": -50.7, "gibbs_energy_of_reaction_kj_per_mol": -10.5}
{"reaction": "CC(=O)NCC(=O)C=CCC1CC1 + Cl ⇌ CC(=O)NCC(=O)CC(Cl)CC1CC1", "type": "addition of hydrogen chloride to the C=C bond", "delta_h_kj_per_mol": -56.9, "gibbs_energy_of_reaction_kj_per_mol": -11.1}
{"reaction": "CC(=O)NCC(=O)C=CCC1CC1 + CO ⇌ COC(O)(C=CCC1CC1)CNC(C)=O", "type": "addition of methanol to the carbonyl group", "delta_h_kj_per_mol": -31.9, "gibbs_energy_of_reaction_kj_per_mol": 25.9}
{"reaction": "CC(=O)NCC(=O)C=CCC1CC1 + CN ⇌ CN=C(C=CCC1CC1)CNC(C)=O + O", "type": "imine formation with methylamine", "delta_h_kj_per_mol": -0.6, "gibbs_energy_of_reaction_kj_per_mol": 4.8}
{"reaction": "COCNC(=O)NCS + O ⇌ COCNC(=O)O + NCS", "type": "hydrolysis of the C(=O)-N bond", "delta_h_kj_per_mol": 18.2, "gibbs_energy_of_reaction_kj_per_mol": 10.5}
{"reaction": "COCNC(=O)NCS + O ⇌ COCN + O=C(O)NCS", "type": "hydrolysis of the C(=O)-N bond", "delta_h_kj_per_mol": 16.0, "gibbs_energy_of_reaction_kj_per_mol": 8.7}
{"reaction": "COCNC(=O)NCS + ClCl ⇌ O=C(NCS)NCOCCl + Cl", "type": "chlorination of a saturated carbon", "delta_h_kj_per_mol": -127.2, "gibbs_energy_of_reaction_kj_per_mol": -124.3}
{"reaction": "COCNC(=O)NCS + ClCl ⇌ COCNC(=O)NC(S)Cl + Cl", "type": "chlorination of a saturated carbon", "delta_h_kj_per_mol": -110.7, "gibbs_energy_of_reaction_kj_per_mol": -108.1}
{"reaction": "FC1CCCC(Cl)C1 + O ⇌ OC1CCCC(F)C1 + Cl", "type": "exchange of chlorine for hydroxyl", "delta_h_kj_per_mol": 23.1, "gibbs_energy_of_reaction_kj_per_mol": 26.8}
{"reaction": "FC1CCCC(Cl)C1 + ClCl ⇌ FC1CC(Cl)CCC1Cl + Cl", "type": "chlorination of a saturated carbon", "delta_h_kj_per_mol": -125.1, "gibbs_energy_of_reaction_kj_per_mol": -122.2}
{"reaction": "FC1CCCC(Cl)C1 ⇌ FC1C=CCCC1 + Cl", "type": "loss of hydrogen chloride", "delta_h_kj_per_mol": 72.3, "gibbs_energy_of_reaction_kj_per_mol": 26.0}
{"reaction": "FC1CCCC(Cl)C1 ⇌ FC1CC=CCC1 + Cl", "type": "loss of hydrogen chloride", "delta_h_kj_per_mol": 67.2, "gibbs_energy_of_reaction_kj_per_mol": 21.0}
{"reaction": "CCC(=O)OCC(C)=O + C ⇌ CC + CCC(=O)OCC=O", "type": "exchange of groups with methane", "delta_h_kj_per_mol": 44.6, "gibbs_energy_of_reaction_kj_per_mol": 42.2}
{"reaction": "CCC(=O)OCC(C)=O + ClCl ⇌ CC(=O)COC(=O)C(C)Cl + Cl", "type": "chlorination of a saturated carbon", "delta_h_kj_per_mol": -110.3, "gibbs_energy_of_reaction_kj_per_mol": -106.8}
{"reaction": "CCC(=O)OCC(C)=O + [H][H] ⇌ CCC(=O)OCC(C)O", "type": "hydrogenation of the C=O bond", "delta_h_kj_per_mol": -67.0, "gibbs_energy_of_reaction_kj_per_mol": -27.3}
{"reaction": "CCC(=O)OCC(C)=O + C#N ⇌ CCC(=O)OCC(C)(O)C#N", "type": "addition of hydrogen cyanide to the carbonyl group", "delta_h_kj_per_mol": -49.4, "gibbs_energy_of_reaction_kj_per_mol": -1.6}
{"reaction": "N#CC(O)(CC1CCC1)c1cccs1 ⇌ N#CC(=CC1CCC1)c1cccs1 + O", "type": "loss of water", "delta_h_kj_per_mol": 12.9, "gibbs_energy_of_reaction_kj_per_mol": -37.0}
{"reaction": "N#CC(O)(CC1CCC1)c1cccs1 + ClCl ⇌ N#CC(O)(CC1CCC1Cl)c1cccs1 + Cl", "type": "chlorination of a saturated carbon", "delta_h_kj_per_mol": -129.2, "gibbs_energy_of_reaction_kj_per_mol": -126.1}
{"reaction": "N#CC(O)(CC1CCC1)c1cccs1 + ClCl ⇌ N#CC(O)(CC1(Cl)CCC1)c1cccs1 + Cl", "type": "chlorination of a saturated carbon", "delta_h_kj_per_mol": -125.2, "gibbs_energy_of_reaction_kj_per_mol": -119.8}
{"reaction": "N#CC(O)(CC1CCC1)c1cccs1 + C ⇌ C#N + CC(O)(CC1CCC1)c1cccs1", "type": "exchange of groups with methane", "delta_h_kj_per_mol": 19.7, "gibbs_energy_of_reaction_kj_per_mol": 18.9}
{"reaction": "CSC1CCCC(C2CC2)C1 + [H][H] ⇌ CCCC1CCCC(SC)C1", "type": "opening of the three-membered ring with hydrogen", "delta_h_kj_per_mol": -144.4, "gibbs_energy_of_reaction_kj_per_mol": -111.6}
{"reaction": "CSC1CCCC(C2CC2)C1 + ClCl ⇌ CSC1CCCC(Cl)(C2CC2)C1 + Cl", "type": "chlorination of a saturated carbon", "delta_h_kj_per_mol": -138.5, "gibbs_energy_of_reaction_kj_per_mol": -133.2}
{"reaction": "CSC1CCCC(C2CC2)C1 + [H][H] ⇌ CSC1CCCC(C(C)C)C1", "type": "opening of the three-membered ring with hydrogen", "delta_h_kj_per_mol": -148.6, "gibbs_energy_of_reaction_kj_per_mol": -114.7}
{"reaction": "CSC1CCCC(C2CC2)C1 + OO ⇌ CS(=O)C1CCCC(C2CC2)C1 + O", "type": "oxidation of the sulfur atom with hydrogen peroxide", "delta_h_kj_per_mol": -219.2, "gibbs_energy_of_reaction_kj_per_mol": -212.3}